Bonds broken and formed (computed, isolated molecules, 298.15 K, bond dissociation enthalpies in kJ/mol, ±2 kJ/mol)

C=CCCC(=O)C(O)F + hydrogen chloride, Cl -> C=CCCC(=O)C(O)(F)Cl + hydrogen, [H][H]: ΔH 56 kJ/mol
  broken: C-H in C=CCCC(=O)C(O)F 359, Cl-H in hydrogen chloride, Cl 431
  formed: C-Cl in C=CCCC(=O)C(O)(F)Cl 299, H-H in hydrogen, [H][H] 435

CC#CC(O)C(C)=O + hydrogen fluoride, F -> CC(=O)F + CC#CCO: ΔH 0 kJ/mol
  broken: C-C in CC#CC(O)C(C)=O 289, F-H in hydrogen fluoride, F 570
  formed: C-F in CC(=O)F 509, C-H in CC#CCO 350